## Conformers, computed (gas phase, atoms numbered as in the SMILES, hydrogens last, ±0.004 eV)

### Cc1ccc(CSC[C@H]2CO2)cc1

conformer: shape | energy above the lowest (eV)
- 1: C4-C5-C6-S7 70°; C5-C6-S7-C8 62°; C6-S7-C8-C9 74°; S7-C8-C9-C10 -149° | 0.000
- 2: C4-C5-C6-S7 -46°; C5-C6-S7-C8 -58°; C6-S7-C8-C9 -69°; S7-C8-C9-C10 103° | 0.043
- 3: C4-C5-C6-S7 -67°; C5-C6-S7-C8 -59°; C6-S7-C8-C9 91°; S7-C8-C9-C10 91° | 0.062
- 4: C4-C5-C6-S7 67°; C5-C6-S7-C8 54°; C6-S7-C8-C9 71°; S7-C8-C9-C10 92° | 0.076
- 5: C4-C5-C6-S7 96°; C5-C6-S7-C8 177°; C6-S7-C8-C9 66°; S7-C8-C9-C10 -152° | 0.088

### Cc1ccc(CSCN(C)C)cc1

- 1: C4-C5-C6-S7 -73°; C5-C6-S7-C8 -57°; C6-S7-C8-N9 -60°; S7-C8-N9-C10 167° | 0.000
- 2: C4-C5-C6-S7 -121°; C5-C6-S7-C8 53°; C6-S7-C8-N9 93°; S7-C8-N9-C10 -64° | 0.031
- 3: C4-C5-C6-S7 -94°; C5-C6-S7-C8 -180°; C6-S7-C8-N9 -96°; S7-C8-N9-C10 -65° | 0.086
- 4: C4-C5-C6-S7 91°; C5-C6-S7-C8 -169°; C6-S7-C8-N9 -93°; S7-C8-N9-C10 -65° | 0.087
- 5: C4-C5-C6-S7 -90°; C5-C6-S7-C8 -175°; C6-S7-C8-N9 65°; S7-C8-N9-C10 -169° | 0.094

### Cc1ccc(CSCOc2ccccc2)cc1

- 1: C4-C5-C6-S7 -73°; C5-C6-S7-C8 -57°; C6-S7-C8-O9 -60°; S7-C8-O9-C10 -75°; C8-O9-C10-C11 0° | 0.000
- 2: C4-C5-C6-S7 -73°; C5-C6-S7-C8 -57°; C6-S7-C8-O9 -60°; S7-C8-O9-C10 -75°; C8-O9-C10-C11 180° | 0.001
- 3: C4-C5-C6-S7 -75°; C5-C6-S7-C8 -54°; C6-S7-C8-O9 -63°; S7-C8-O9-C10 169°; C8-O9-C10-C11 -172° | 0.017
- 4: C4-C5-C6-S7 -103°; C5-C6-S7-C8 53°; C6-S7-C8-O9 63°; S7-C8-O9-C10 -167°; C8-O9-C10-C11 -9° | 0.017

### Cc1ccc(CSCS)cc1

- 1: C4-C5-C6-S7 108°; C5-C6-S7-C8 -59°; C6-S7-C8-S9 -63°; S7-C8-S9-H21 -56° | 0.000
- 2: C4-C5-C6-S7 -54°; C5-C6-S7-C8 -55°; C6-S7-C8-S9 -62°; S7-C8-S9-H21 89° | 0.051
- 3: C4-C5-C6-S7 -69°; C5-C6-S7-C8 -58°; C6-S7-C8-S9 -69°; S7-C8-S9-H21 160° | 0.053
- 4: C4-C5-C6-S7 -70°; C5-C6-S7-C8 -58°; C6-S7-C8-S9 95°; S7-C8-S9-H21 -65° | 0.085
- 5: C4-C5-C6-S7 94°; C5-C6-S7-C8 -179°; C6-S7-C8-S9 65°; S7-C8-S9-H21 60° | 0.089